Electron affinities of radicals (calculated, gas phase, 298.15 K, from a machine-learned potential, ±0.02 eV):

radical	anion	electron affinity (eV)
[NH]Cc1cc(C2CC2)[nH]n1	[NH-]Cc1cc(C2CC2)[nH]n1	0.820
[NH]Cc1cc(Br)[nH]n1	[NH-]Cc1cc(Br)[nH]n1	1.026
[NH]Cc1ccn[nH]1	[NH-]Cc1ccn[nH]1	1.417
[NH]Cc1cc(C2CC2)n[nH]1	[NH-]Cc1cc(C2CC2)n[nH]1	1.425
[NH]Cc1cc(O)n[nH]1	[NH-]Cc1cc(O)n[nH]1	1.477
[NH]Cc1cc(Cc2ccccc2)n[nH]1	[NH-]Cc1cc(Cc2ccccc2)n[nH]1	1.507
NCc1cc([CH]C(=O)O)n[nH]1	NCc1cc([CH-]C(=O)O)n[nH]1	1.798
NCc1cc([O])n[nH]1	NCc1cc([O-])n[nH]1	1.924
[NH]Cc1cc(CC(=O)O)n[nH]1	[NH-]Cc1cc(CC(=O)O)n[nH]1	1.941
NC(=O)c1cc([O])[nH]n1	NC(=O)c1cc([O-])[nH]n1	2.617
NCC1=CC(O)=N[N]1	NCc1cc(O)n[n-]1	2.663
NCC1=N[N]C(C2CC2)=C1	NCc1cc(C2CC2)[n-]n1	2.708
NCC1=CC(C2CC2)=N[N]1	NCc1cc(C2CC2)n[n-]1	2.799
[NH]C(=O)c1cc[nH]n1	[NH-]C(=O)c1cc[nH]n1	2.825
[NH]C(=O)c1cc(O)[nH]n1	[NH-]C(=O)c1cc(O)[nH]n1	2.833
NCC1=CC=N[N]1	NCc1ccn[n-]1	2.964
NCC1=CC(Cc2ccccc2)=N[N]1	NCc1cc(Cc2ccccc2)n[n-]1	2.987
NC(=O)C1=N[N]C(O)=C1	NC(=O)c1cc(O)[n-]n1	3.156
NCC1=N[N]C(Br)=C1	NCc1cc(Br)[n-]n1	3.287
NCc1cc(C([O])=O)n[nH]1	NCc1cc(C(=O)[O-])n[nH]1	3.348
NCc1cc(CC([O])=O)n[nH]1	NCc1cc(CC(=O)[O-])n[nH]1	3.404
[NH]C(=O)c1cc(Cc2ccccc2)n[nH]1	[NH-]C(=O)c1cc(Cc2ccccc2)n[nH]1	3.417
NC(=O)C1=CC(Cc2ccccc2)=N[N]1	NC(=O)c1cc(Cc2ccccc2)n[n-]1	3.508
NC(=O)C1=N[N]C=C1	NC(=O)c1cc[n-]n1	3.526
NCC1=CC(CC(=O)O)=N[N]1	NCc1cc(CC(=O)O)n[n-]1	3.756
N#CC1=CC=N[N]1	N#Cc1ccn[n-]1	3.849
NCC1=CC(C(=O)O)=N[N]1	NCc1cc(C(=O)O)n[n-]1	3.949